Acidities, computed (isolated molecules, 298.15 K, ±1.9 kJ/mol)

O=C(O)C1CC=CCC1

ion formed          atom  deprotonation enthalpy (kJ/mol)
O=C([O-])C1CC=CCC1  O     1439
O=C(O)[C-]1CC=CCC1  C     1538

CC(=O)OC(C)C=O

ion formed           atom  deprotonation enthalpy (kJ/mol)
CC(=O)O[C-](C)C=O    C     1488
[CH2-]C(=O)OC(C)C=O  C     1514

O=[N+]([O-])C1C=N1

ion formed             atom  deprotonation enthalpy (kJ/mol)
O=[N+]([O-])[C-]1C=N1  C     1542